**Calculated geometry (isolated molecules, Å, at the energy minimum)**

27
C12H11N3O
C -1.10 -2.80 -0.41
H 2.30 5.11 2.35
H -1.70 -3.63 -0.07
H 1.44 1.13 0.47
H -1.84 2.81 1.47
C -0.92 3.33 1.67
H -1.94 -1.41 1.00
O 1.22 -4.61 -2.60
C -0.09 -4.31 -2.15
C 0.43 1.45 0.70
N -0.61 0.75 0.45
H -0.71 -4.32 -3.05
H 1.80 -4.62 -1.83
H -0.47 -5.10 -1.49
C -0.44 -0.49 -0.21
N 1.47 3.40 1.58
C -0.20 -2.98 -1.46
H 1.04 0.18 -1.61
H -1.80 5.08 2.56
N 0.26 5.23 2.52
C -0.88 4.58 2.27
C -1.24 -1.56 0.20
C 0.46 -0.66 -1.26
C 0.31 2.77 1.34
H 1.26 -2.03 -2.71
C 0.57 -1.90 -1.88
C 1.37 4.60 2.16
SMILES: OCc1ccc(/N=C/c2ccncn2)cc1

43
C19H19N3SSi
N 3.78 -1.29 1.77
N 0.24 -0.63 0.99
H -1.74 2.84 1.57
H -3.89 1.01 3.56
S 1.31 -0.35 -4.44
C 4.30 -1.27 0.57
C 3.40 -0.80 -3.00
H -2.97 0.80 -2.76
H -0.18 -1.25 2.94
H -0.16 -0.03 0.28
C 3.55 -1.03 -0.62
H -4.12 -1.52 1.60
H 2.07 -1.07 2.90
C -2.37 2.60 -1.74
C -2.35 1.02 0.59
H -2.60 -2.25 1.05
C -2.03 3.16 -0.52
C -2.02 2.38 0.63
C 2.45 -1.06 1.89
C -0.33 -0.37 2.30
C -2.70 1.25 -1.81
H -2.96 -0.58 -0.73
H 3.04 -0.47 -6.19
C 1.60 -0.82 0.83
C 1.37 -0.60 -1.64
H 5.37 -1.45 0.48
H -2.32 1.79 3.78
C -2.69 0.47 -0.65
H 0.17 0.47 2.81
C 2.15 -0.81 -0.49
H -2.64 0.22 4.53
H 5.23 -1.19 -1.97
H -2.37 3.20 -2.64
H 0.30 -0.46 -1.58
C 2.91 -0.54 -5.12
C 4.17 -1.02 -1.88
C -2.82 0.83 3.63
H -3.02 -2.28 2.76
Si -2.18 -0.05 2.12
H -1.77 4.21 -0.46
N 3.88 -0.76 -4.31
C 2.00 -0.59 -2.87
C -3.07 -1.67 1.86
SMILES: C[Si](C)(CNc1cncc2cc3ncsc3cc12)c1ccccc1